# Geometry, computed (gas phase, Å, at the energy minimum)

35
C10H14BF2N5O3
H 1.090 -0.965 4.793
N -1.664 1.579 0.136
F -0.643 -0.193 4.168
C 1.297 1.076 2.438
H -0.903 -0.742 -5.819
C -0.879 -0.498 1.126
C -0.422 -0.492 -3.361
H 0.770 1.932 4.471
H 0.246 2.732 1.540
C 1.192 -0.469 2.589
H -0.758 1.747 2.590
N -0.483 -0.115 -2.095
C -2.065 1.486 -1.048
H -1.333 -1.056 0.308
C 0.738 -0.261 4.044
H 2.194 -0.900 2.634
N -1.365 0.102 -4.134
H 2.184 1.424 1.912
N -1.506 0.743 -2.138
C -0.483 0.905 0.661
O 0.476 -1.359 -3.784
O -0.237 -1.380 -6.111
H 0.980 -1.453 0.711
H 0.293 0.820 -0.104
N -2.045 0.882 -3.339
H -2.948 2.008 -1.398
C 0.038 1.707 1.846
C 1.348 1.148 3.987
F 0.003 -2.463 2.134
C 0.362 -1.233 1.586
H 1.611 -2.964 -6.229
H -1.595 -0.421 1.943
O 1.569 -2.683 -5.314
B 0.572 -1.794 -5.114
H 2.367 1.150 4.370
SMILES: OB(O)Oc1nnn(/C=N\[C@H]2C[C@H]3C[C@@H](F)[C@H]3[C@@H](F)C2)n1

22
C7H14O
H 1.370 2.153 -0.608
H 0.454 -3.090 0.612
H -1.234 0.554 -0.940
C 0.913 1.424 0.055
H -1.346 -1.791 -0.595
C -1.456 2.193 0.064
H 0.091 2.879 1.374
C 1.376 0.170 0.008
H 2.193 -0.035 -0.678
H -1.235 2.923 -0.722
H -0.008 -0.771 1.347
C 0.696 -2.253 -0.044
H -0.584 -2.999 -1.629
O -1.964 0.994 -0.494
H 1.671 -1.230 1.572
H -0.460 1.240 1.698
H -0.151 -1.305 -1.800
H -2.254 2.597 0.683
C -0.409 -2.078 -1.075
C -0.209 1.940 0.903
C 0.914 -1.006 0.815
H 1.632 -2.511 -0.546
SMILES: CCC/C=C\CCO